## Reaction enthalpies from bond strengths (calculated, isolated molecules, 298.15 K, bond dissociation enthalpies in kJ/mol, ±2 kJ/mol)

Nc1ccc2nc(O)[nH]c2c1 + chlorine (ClCl) -> hydrogen chloride (Cl) + Nc1cc(Cl)c2nc(O)[nH]c2c1; broken H-C in Nc1ccc2nc(O)[nH]c2c1 478, Cl-Cl in chlorine (ClCl) 242; formed H-Cl in hydrogen chloride (Cl) 431, C-Cl in Nc1cc(Cl)c2nc(O)[nH]c2c1 409; ΔH 720 - 840 = -120 kJ/mol

Nc1nc2ccc(-c3ccccc3)cc2[nH]1 + bromine (BrBr) -> Brc1nc2ccc(-c3ccccc3)cc2[nH]1 + NBr; broken C-N in Nc1nc2ccc(-c3ccccc3)cc2[nH]1 467, Br-Br in bromine (BrBr) 192; formed C-Br in Brc1nc2ccc(-c3ccccc3)cc2[nH]1 349, N-Br in NBr 218; ΔH 659 - 567 = 92 kJ/mol

Nc1nc2ccc(C=O)cc2[nH]1 + chlorine (ClCl) -> O=Cc1ccc2nc(Cl)[nH]c2c1 + NCl; broken C-N in Nc1nc2ccc(C=O)cc2[nH]1 472, Cl-Cl in chlorine (ClCl) 242; formed C-Cl in O=Cc1ccc2nc(Cl)[nH]c2c1 413, N-Cl in NCl 256; ΔH 714 - 669 = 45 kJ/mol

Nc1nc2ccccc2[nH]1 + water (O) -> Nc1nc2ccc(O)cc2[nH]1 + hydrogen ([H][H]); broken C-H in Nc1nc2ccccc2[nH]1 474, O-H in water (O) 496; formed C-O in Nc1nc2ccc(O)cc2[nH]1 463, H-H in hydrogen ([H][H]) 435; ΔH 970 - 898 = 72 kJ/mol